Calculated enthalpies of isomers (isolated molecules, 298.15 K)

C8H11ClO (±0.02 eV):

{"isomer": "CC(=O)[C@H]1C=CCC[C@@H]1Cl", "enthalpy_above_the_lowest_of_these_ev": 0.000}
{"isomer": "CC(=O)CC1=CCC[C@H]1Cl", "enthalpy_above_the_lowest_of_these_ev": 0.030}
{"isomer": "C=C/C=C(\\Cl)C(=O)C(C)C", "enthalpy_above_the_lowest_of_these_ev": 0.730}
{"isomer": "CO/C=C/C=C/C=C/CCl", "enthalpy_above_the_lowest_of_these_ev": 1.613}
{"isomer": "C#CC[C@H](CC=O)CCCl", "enthalpy_above_the_lowest_of_these_ev": 1.756}
{"isomer": "C=C/C=C/[C@H](CCl)OC=C", "enthalpy_above_the_lowest_of_these_ev": 1.813}
{"isomer": "COC/C=C/C=C/C=C\\Cl", "enthalpy_above_the_lowest_of_these_ev": 1.822}
{"isomer": "C=CO[C@H](/C=C\\Cl)C1CC1", "enthalpy_above_the_lowest_of_these_ev": 2.247}

C7H14O2S2 (±0.009 eV):

{"isomer": "CS(=O)(=O)[C@H]1CCC[C@@H](S)C1", "enthalpy_above_the_lowest_of_these_ev": 0.000}
{"isomer": "CS(=O)(=O)[C@H]1CCC[C@H](S)C1", "enthalpy_above_the_lowest_of_these_ev": 0.019}

C14H16O4 (±0.03 eV):

{"isomer": "CC(=O)CCC(=O)OC(=O)Cc1ccc(C)cc1", "enthalpy_above_the_lowest_of_these_ev": 0.000}
{"isomer": "C=C[C@H](OC(=O)COC(C)=O)c1ccc(C)cc1", "enthalpy_above_the_lowest_of_these_ev": 0.729}
{"isomer": "COc1ccc(CC(=O)/C=C(\\O)CC(C)=O)cc1", "enthalpy_above_the_lowest_of_these_ev": 1.165}
{"isomer": "C=CO[C@H](/C=C/C(=O)OC)c1ccc(OC)cc1", "enthalpy_above_the_lowest_of_these_ev": 2.483}
{"isomer": "C=C[C@H](OC(=O)Cc1ccc(OC)cc1)[C@@H]1CO1", "enthalpy_above_the_lowest_of_these_ev": 2.773}
{"isomer": "C=C[C@H](OC(=O)C[C@H]1CO1)c1ccc(OC)cc1", "enthalpy_above_the_lowest_of_these_ev": 2.776}

C16H16FN3O4 (±0.04 eV):

{"isomer": "COC(=O)c1coc(C(=O)[C@H](F)c2ccccc2N[C@@H]2CCN2)n1", "enthalpy_above_the_lowest_of_these_ev": 0.000}
{"isomer": "O=C(O[C@H]1Cc2cnoc2C1)[C@H]1CC[C@@H]1Cc1nncc(F)c1O", "enthalpy_above_the_lowest_of_these_ev": 1.531}

C10H14OS (±0.01 eV):

{"isomer": "CS[C@H](O)[C@H](C)c1ccccc1", "enthalpy_above_the_lowest_of_these_ev": 0.000}
{"isomer": "CS[C@H](O)[C@@H](C)c1ccccc1", "enthalpy_above_the_lowest_of_these_ev": 0.012}

C3H6BClO (±0.013 eV):

{"isomer": "CC(=O)CBCl", "enthalpy_above_the_lowest_of_these_ev": 0.000}
{"isomer": "CC(=O)BCCl", "enthalpy_above_the_lowest_of_these_ev": 1.535}